**Calculated enthalpies of homolysis of O=C(CO)OCBr (isolated molecules, 298.15 K, ±0.4 kcal/mol)**

| bond | radicals formed | enthalpy of homolysis (kcal/mol) |
| --- | --- | --- |
| C-Br | [CH2]OC(=O)CO + bromine atom ([Br]) | 67.9 |
| C-H | O=C([CH]O)OCBr + hydrogen atom ([H]) | 84.0 |
| C-O | [O]C(=O)CO + [CH2]Br | 89.2 |
| C-O | [CH2]C(=O)OCBr + hydroxyl radical ([OH]) | 90.1 |
| C-C | O=[C]OCBr + [CH2]O | 91.4 |
| C-O | O=[C]CO + [O]CBr | 97.3 |
| C-H | O=C(CO)O[CH]Br + hydrogen atom ([H]) | 99.9 |
| O-H | [O]CC(=O)OCBr + hydrogen atom ([H]) | 109.5 |